Electron affinities of radicals, calculated (isolated molecules, 298.15 K, ±2 kJ/mol):

radical	anion	electron affinity (kJ/mol)
[NH]C(CF)CC(F)(F)F	[NH-]C(CF)CC(F)(F)F	149
O=C[CH]C=Cc1ccco1	O=C[CH-]C=Cc1ccco1	188